Reaction enthalpies from bond strengths (computed, gas phase, 298.15 K, bond dissociation enthalpies in kJ/mol, from a machine-learned potential, ±2 kJ/mol)

C1=C(c2ccncc2)CC1 + ClCl -> Cl + Clc1cnccc1C1=CCC1
Broken: H-C in C1=C(c2ccncc2)CC1 475.2, Cl-Cl in ClCl 242.0
Formed: H-Cl in Cl 431.1, C-Cl in Clc1cnccc1C1=CCC1 405.1
ΔH = 717.2 - 836.2 = -119.0 kJ/mol

C1=CC(C2CO2)C1 + CCl -> C + ClC1(C2CO2)C=CC1
Broken: H-C in C1=CC(C2CO2)C1 369.2, C-Cl in CCl 349.7
Formed: H-C in C 438.0, C-Cl in ClC1(C2CO2)C=CC1 312.6
ΔH = 718.9 - 750.6 = -31.7 kJ/mol